**Calculated isomers (gas phase, 298.15 K)**

C9H11N5OS (±0.7 kcal/mol):

isomer	enthalpy above the lowest of these (kcal/mol)
CC[C@](O)(c1cnccn1)c1snnc1N	0.0
OCCN(Cc1cccnn1)c1ncns1	7.8
CSc1cc(OCn2ncnn2)ncc1C	11.4

C9H15NO (±0.2 kcal/mol):

isomer	enthalpy above the lowest of these (kcal/mol)
CC(=O)C/C=C/C=N/C(C)C	0.0
CC(=O)C/C=C\C=N\C(C)C	2.1
CC(=O)C/C=C/C=N\C(C)C	4.1
CC(=O)C/C=C\C=N/C(C)C	6.0

C6H8O3S (±0.2 kcal/mol):

isomer	enthalpy above the lowest of these (kcal/mol)
C#C/C=C(/O)CS(C)(=O)=O	0.0
C#C/C=C(\O)CS(C)(=O)=O	1.3

C19H30ClNO3 (±0.3 kcal/mol):

isomer	enthalpy above the lowest of these (kcal/mol)
C[C@H]1C[C@@H](C(C)(C)C)OCC[C@H]1O[C@@H](CCO)c1ccc(Cl)cn1	0.0
C[C@H]1C[C@H](C(C)(C)C)OCC[C@@H]1O[C@@H](CCO)c1ccc(Cl)cn1	0.4
C[C@H]1C[C@@H](C(C)(C)C)OCC[C@H]1O[C@H](CCO)c1ccc(Cl)cn1	0.9
C[C@H]1C[C@H](C(C)(C)C)OCC[C@H]1O[C@@H](CCO)c1ccc(Cl)cn1	1.5

C13H12O3 (±0.3 kcal/mol):

isomer	enthalpy above the lowest of these (kcal/mol)
C=C/C=C(\C(=O)O)C(=O)Cc1ccccc1	0.0
C=C/C=C(/C(=O)O)C(=O)Cc1ccccc1	0.7

C16H17N3S2 (±0.9 kcal/mol):

isomer	enthalpy above the lowest of these (kcal/mol)
c1cc2cnncc2cc1N[C@H]1CS[C@@H]2S[C@H]3CCC[C@]213	0.0
C(=C\[C@H]1C[C@H]2SCNC[C@H]2S1)/c1cc2ccccc2nn1	8.3